Isomers (calculated, gas phase, 298.15 K)

C6H13ClO2S (±0.009 eV):

isomer: enthalpy above the lowest of these (eV)
C[S@@](=O)CC[C@H](Cl)CCO: 0.000
C[S@@](=O)CC[C@@H](Cl)CCO: 0.071

C8H11NO2 (±0.009 eV):

C#CC/C=N/C(=O)CCCO: 0.000
C#CC/C=N\C(=O)CCCO: 0.048

C3H7ClN2S (±0.014 eV):

CNC(=S)NCCl: 0.000
CCNC(=S)NCl: 0.938

C9H9FO (±0.02 eV):

O=Cc1cccc(CCF)c1: 0.000
O=CCCc1cccc(F)c1: 0.076
O=CCc1cccc(CF)c1: 0.206
Oc1cccc(/C=C/CF)c1: 0.391
C=Cc1cccc(OCF)c1: 0.613